Distorted molecules: computed positions (Å) and forces (kcal/mol/Å, ±0.2); atoms in the order of the SMILES, hydrogens last

## O=COCC[SiH3]

Energy above the relaxed shape: 3.1 kcal/mol

atom x y z Fx Fy Fz
O1 1.729 -1.064 -1.757 24.0 20.2 7.6
C2 0.663 -1.504 -2.024 -28.3 -6.4 10.6
O3 -0.536 -1.041 -1.579 15.6 -17.1 -25.0
C4 -0.463 0.121 -0.784 -6.0 19.2 20.4
C5 -0.126 -0.220 0.650 -39.7 -4.4 15.0
Si6 -0.169 1.256 1.786 6.0 -2.5 16.6
H7 0.553 -2.394 -2.619 -12.1 -8.8 -9.1
H8 -1.461 0.587 -0.828 10.3 -4.6 -4.3
H9 0.293 0.812 -1.160 -3.0 -1.8 -6.3
H10 0.815 -0.702 0.718 23.2 -10.7 0.4
H11 -0.892 -0.927 1.060 12.3 8.5 -9.4
H12 -1.480 1.911 1.747 -4.6 1.8 -2.1
H13 0.862 2.208 1.388 4.6 7.3 -3.0
H14 0.106 0.883 3.217 -2.4 -0.6 -11.5

## C[C@H]1C=C1C(N)=O

Energy above the relaxed shape: 150.3 kcal/mol

atom x y z Fx Fy Fz
C1 -1.813 0.399 0.479 167.2 279.9 199.5
C2 -0.427 1.011 0.185 18.8 -62.3 4.2
C3 0.673 0.971 1.126 38.2 33.4 115.1
C4 0.936 0.103 0.195 -189.0 297.2 161.7
C5 1.516 -0.867 -0.251 52.1 -239.3 -223.8
N6 0.851 -1.289 -1.462 240.1 -137.0 49.2
O7 2.470 -1.479 0.031 92.1 -39.1 51.1
H8 -2.244 0.241 -0.251 -173.9 -60.7 -295.5
H9 -2.363 1.394 1.031 22.2 -58.6 -35.8
H10 -1.967 -0.274 1.120 -0.1 -127.2 117.5
H11 -0.286 1.790 -0.511 -21.0 18.6 -20.7
H12 1.000 1.439 2.277 -20.5 -34.5 -84.2
H13 1.388 -2.078 -2.107 -24.8 56.6 69.1
H14 0.169 -1.163 -1.982 -201.2 73.1 -107.4

## CC[C@H]1CCN=N1

Energy above the relaxed shape: 97.8 kcal/mol

atom x y z Fx Fy Fz
C1 1.895 -1.404 1.028 121.4 298.6 89.9
C2 1.352 -0.132 0.225 27.6 -103.5 -119.9
C3 -0.111 0.066 0.296 -21.0 -2.9 -65.1
C4 -0.781 1.183 -0.613 86.1 -64.2 -86.9
C5 -2.164 0.702 -0.871 91.3 -81.4 -78.8
N6 -2.073 -0.778 -0.547 45.1 -58.5 58.0
N7 -0.995 -1.233 0.151 -69.6 115.6 -93.6
H8 1.263 -2.055 1.020 -148.7 -182.3 -5.4
H9 2.944 -1.513 0.914 12.0 -18.9 -13.7
H10 1.859 -0.812 2.165 1.2 -52.3 -54.7
H11 1.435 -0.595 -0.973 -0.8 31.0 60.1
H12 2.021 0.712 0.120 -5.7 7.1 17.3
H13 -0.406 0.350 1.190 -23.8 29.1 114.2
H14 -0.641 2.135 -0.275 -1.5 55.7 37.3
H15 -0.074 1.255 -1.623 -44.8 -12.9 47.3
H16 -2.854 1.141 -0.344 -86.2 45.9 82.5
H17 -2.568 0.781 -1.907 17.4 -5.8 11.4

## N#CC[C@H](Cl)CCC(F)F

Energy above the relaxed shape: 55.1 kcal/mol

atom x y z Fx Fy Fz
N1 1.936 1.565 -2.661 27.5 -99.7 74.5
C2 2.185 0.670 -1.874 -25.0 104.3 -38.2
C3 2.356 -0.127 -0.599 -66.4 -59.4 -91.4
C4 1.274 0.063 0.379 -57.2 -169.7 -26.8
Cl5 1.624 -1.155 1.823 -5.4 34.5 -32.1
C6 -0.186 -0.214 -0.157 25.5 12.4 110.7
C7 -1.331 0.162 0.901 79.7 -147.1 14.0
C8 -2.659 -0.231 0.351 39.0 48.5 17.2
F9 -2.783 0.629 -0.718 -30.4 -10.7 -0.7
F10 -3.494 0.108 1.366 -29.7 -8.0 -17.9
H11 2.220 -1.195 -0.977 19.5 23.9 16.7
H12 3.236 0.032 -0.135 73.6 9.1 22.3
H13 1.202 0.947 0.681 5.4 168.7 80.2
H14 -0.183 -1.223 -0.374 -13.3 -46.8 -23.0
H15 -0.260 0.437 -0.922 -12.2 38.9 -71.6
H16 -1.247 1.128 1.203 -7.1 65.9 12.3
H17 -1.093 -0.513 1.874 -16.0 34.4 -48.9
H18 -2.778 -1.255 0.010 -7.5 1.0 2.9